**Bonds broken and formed, calculated (gas phase, 298.15 K, bond dissociation enthalpies in kJ/mol, ±2 kJ/mol)**

O=[N+]([O-])C=CC=CCl + CCl → CC=CCl + O=[N+]([O-])C=CCl
Broken: C-C in O=[N+]([O-])C=CC=CCl 501.9, C-Cl in CCl 349.7
Formed: C-C in CC=CCl 431.6, C-Cl in O=[N+]([O-])C=CCl 396.4
ΔH = 851.6 - 828.0 = 23.6 kJ/mol

O=[N+]([O-])C=CC=COc1ccccc1 + C → CC=CC=C[N+](=O)[O-] + Oc1ccccc1
Broken: C-O in O=[N+]([O-])C=CC=COc1ccccc1 343.5, C-H in C 438.0
Formed: C-C in CC=CC=C[N+](=O)[O-] 435.0, O-H in Oc1ccccc1 366.6
ΔH = 781.5 - 801.6 = -20.1 kJ/mol